Calculated reaction enthalpies from bond strengths (isolated molecules, 298.15 K, bond dissociation enthalpies in kJ/mol, from a machine-learned potential, ±2 kJ/mol)

CCC(C)CCC#N + bromine (BrBr) → N#CCBr + CCC(C)CBr
Broken: C-C in CCC(C)CCC#N 348.9, Br-Br in bromine (BrBr) 192.5
Formed: C-Br in N#CCBr 242.7, C-Br in CCC(C)CBr 301.7
ΔH = 541.4 - 544.4 = -3.0 kJ/mol

CCC(C)CCC(C)=O + chloromethane (CCl) → acetone (CC(C)=O) + CCC(C)CCCl
Broken: C-C in CCC(C)CCC(C)=O 349.6, C-Cl in chloromethane (CCl) 349.7
Formed: C-C in acetone (CC(C)=O) 352.2, C-Cl in CCC(C)CCCl 356.5
ΔH = 699.3 - 708.7 = -9.4 kJ/mol